## Computed conformers of FC(F)(F)O[C@H]1C[C@H]2CCNC[C@H]2C1 (gas phase, atoms numbered as in the SMILES, hydrogens last, ±0.1 kcal/mol)

{"conformer": "1", "shape": "F1-C2-O5-C6 55°; C2-O5-C6-C7 154°; C7 on C8 equatorial; C14 on C13 axial", "delta_e_kcal_per_mol": 0.00}
{"conformer": "2", "shape": "F1-C2-O5-C6 57°; C2-O5-C6-C7 156°; C7 on C8 equatorial; C14 on C13 axial", "delta_e_kcal_per_mol": 0.83}
{"conformer": "3", "shape": "F1-C2-O5-C6 -55°; C2-O5-C6-C7 97°; C7 on C8 equatorial; C14 on C13 axial", "delta_e_kcal_per_mol": 0.83}
{"conformer": "4", "shape": "F1-C2-O5-C6 177°; C2-O5-C6-C7 154°; C7 on C8 axial; C14 on C13 equatorial", "delta_e_kcal_per_mol": 1.55}
{"conformer": "5", "shape": "F1-C2-O5-C6 -41°; C2-O5-C6-C7 -40°; C7 on C8 equatorial; C14 on C13 axial", "delta_e_kcal_per_mol": 4.39}